# Calculated geometry (isolated molecules, Å, at the energy minimum)

39
C15H16NO4PS2
C 0.032 2.467 -0.997
H -0.909 -1.909 -0.610
O -0.173 2.555 2.077
O -0.329 0.094 2.093
C -3.811 -1.468 -0.174
N -2.178 1.452 1.166
O 2.262 -1.001 -3.825
C 2.876 0.205 1.686
H 0.423 3.348 -2.906
P 2.566 -1.388 0.829
C -0.000 -2.067 -0.041
H 1.865 -3.447 1.925
S -0.806 3.966 -0.574
H 2.111 0.443 2.423
H -3.425 -1.041 2.015
H 2.087 -1.872 -2.021
H 1.238 -2.015 2.783
H -0.471 3.995 0.722
H -4.308 -2.420 -0.202
C 0.934 -1.115 0.050
C -3.359 -0.754 0.981
H 2.948 1.012 0.958
C -3.501 -0.695 -1.244
S -0.548 1.333 1.437
C 1.258 0.182 -2.036
H 3.842 0.124 2.183
O -2.874 0.446 -0.848
C 0.775 0.153 -0.718
H -3.661 -0.798 -2.301
H 2.949 -2.494 2.930
C 2.094 -2.436 2.256
H -2.418 2.374 0.812
H 1.496 1.300 -3.832
C 0.518 2.453 -2.307
C -2.808 0.391 0.515
C 0.165 1.313 -0.197
C 1.118 1.324 -2.819
H 0.103 -3.014 0.471
C 1.919 -0.999 -2.663
SMILES: C=C(c1c(C=O)ccc(S)c1S(=O)(=O)Nc1ccco1)P(C)C